A relaxed molecule: calculated positions (Å); atoms in the order of the SMILES, hydrogens last

atom x y z
N1 1.390 -1.208 0.707
C2 0.318 -1.457 -0.080
O3 -0.302 -2.502 -0.070
C4 -0.036 -0.390 -1.109
S5 0.451 1.314 -0.778
C6 -0.895 1.838 0.269
Cl7 -0.889 1.150 1.921
H8 1.568 -1.867 1.444
H9 1.696 -0.259 0.829
H10 0.468 -0.663 -2.037
H11 -1.107 -0.445 -1.290
H12 -1.848 1.572 -0.176
H13 -0.816 2.915 0.370

SMILES: NC(=O)CSCCl